## Geometry, computed (gas phase, Å, at the energy minimum)

### CC[C@@H]1C[C@H](C(F)(F)F)CCC1=O, C9H13F3O

26
CC[C@@H]1C[C@H](C(F)(F)F)CCC1=O C9H13F3O
C -1.0362 -0.0601 -0.0056
C 0.1066 -2.1242 0.9250
H -0.6737 1.9765 0.5825
F -2.5575 1.4026 -2.0057
H -1.8509 -0.2050 0.7033
H 1.0697 -3.7008 2.0507
H 0.0930 -2.6940 -0.0053
C 1.2131 -2.6440 1.8318
C 0.2529 -0.6485 0.5871
O 2.0631 -1.2551 -0.8746
F -2.0590 3.3051 -1.1267
C 1.3894 -0.3759 -0.3854
H 0.3823 2.7028 -1.5441
H 1.8445 1.6340 0.1444
C -2.1694 1.9952 -0.8688
H 2.1871 -2.5277 1.3617
C 0.2659 1.6431 -1.3232
C -0.8784 1.4217 -0.3378
H 1.2212 -2.1065 2.7810
C 1.5706 1.0781 -0.7565
H 0.4811 -0.0848 1.5009
H 2.3834 1.1572 -1.4743
F -3.1707 1.8537 0.0097
H -0.8624 -2.2722 1.4066
H -1.2957 -0.6086 -0.9150
H 0.0302 1.1373 -2.2618

Rotational constants (GHz): 1.500, 0.447, 0.383

### CC[C@@H]1C[C@@H](C2CC2)CCC1=O, C11H18O

30
CC[C@@H]1C[C@@H](C2CC2)CCC1=O C11H18O
C 2.6515 1.5038 2.1143
C 1.8317 -0.0332 -0.5301
C -0.0343 -1.1386 -1.7503
C -0.0867 -0.9050 0.7482
H 2.0144 2.3894 2.1246
H -1.3624 1.1959 -0.7484
H 3.3473 1.5899 1.2825
C 0.9886 0.1948 0.7121
H 1.7437 -0.2427 -2.6441
C 1.8141 0.2386 1.9884
C -3.1513 0.2311 0.0840
H 2.4630 -0.6382 2.0150
H 0.5908 0.9196 -1.9724
O 3.0239 -0.2507 -0.4877
H -3.5141 1.1609 0.4944
C -1.8459 0.2321 -0.6566
H 0.4800 1.1570 0.5790
H 0.4129 -1.8670 0.8971
H -1.5806 -1.8445 -0.4549
H -0.7313 -0.7408 1.6140
H 1.1333 0.1619 2.8394
H 3.2294 1.4999 3.0374
C -3.1326 0.0802 -1.4145
C 1.0533 -0.0591 -1.8239
H -3.3848 -0.6462 0.6703
H -0.6363 -1.1204 -2.6598
H 0.4509 -2.1165 -1.7019
C -0.9334 -0.9641 -0.5250
H -3.4817 0.9088 -2.0112
H -3.3533 -0.8970 -1.8201

Rotational constants (GHz): 1.580, 0.600, 0.493

### CC[C@@H]1C[C@H](C2CC2)CCC1=O, C11H18O

30
CC[C@@H]1C[C@H](C2CC2)CCC1=O C11H18O
H 2.6132 -0.0151 -1.9137
H -1.9727 -2.4769 1.3286
C 1.5791 -1.0114 -0.2650
H -0.4911 -1.5309 -0.3920
H -0.0573 -3.8189 0.4390
C 0.1576 -1.9338 1.5802
H -1.3402 0.2807 1.0547
H -1.7402 2.5542 0.3329
C 0.1818 -1.0728 0.3451
C -1.2038 3.4251 -1.5608
H 0.3020 0.7929 1.4088
O 1.7181 2.2478 -1.3185
H 0.5758 -4.0517 2.1298
H -1.3547 -2.7023 3.0257
C 1.6070 -0.1291 -1.5167
C 0.0345 -3.4228 1.4403
H 0.7831 -1.5800 2.3913
H 2.2722 -0.6043 0.4773
H 1.9264 -2.0166 -0.5071
C -0.3431 1.2390 -0.6006
H -0.3312 3.5341 -2.2011
C -0.3313 0.3344 0.6412
H 0.9750 -0.5802 -2.2871
H -0.9940 0.7608 -1.3442
C 1.0585 1.2390 -1.1873
H -1.9862 2.9194 -2.1287
H -1.5653 4.4220 -1.3130
H -0.0974 3.1739 0.2685
C -1.1189 -2.6156 1.9765
C -0.8568 2.6392 -0.3041

Rotational constants (GHz): 1.796, 0.524, 0.433